## Deprotonation enthalpy by substituent (calculated, gas phase, 298.15 K, ±2 kJ/mol)

substituent	molecule	product	deprotonation enthalpy (kJ/mol)
tert-butyl	C#CCNC(=S)NC(C)(C)C	C#CCNC(=S)[N-]C(C)(C)C	1431
chloro	C#CCNC(=S)NCl	C#CCNC(=S)[N-]Cl	1383
H	C#CCNC(N)=S	C#CCNC([NH-])=S	1435
carboxymethyl	C#CCNC(=S)NCC(=O)O	C#CCNC(=S)[N-]CC(=O)O	1369
fluoromethyl	C#CCNC(=S)NCF	C#CCNC(=S)[N-]CF	1409
dimethylphosphino	C#CCNC(=S)NP(C)C	C#CCNC(=S)[N-]P(C)C	1422